Proton affinities of COC(=O)C=CCN(C)C, computed (isolated molecules, 298.15 K, ±0.5 kcal/mol)

ion formed,atom,proton affinity (kcal/mol)
COC(=O)C=CC[NH+](C)C,N,229.6
C[OH+]C(=O)C=CCN(C)C,O,186.0